**Calculated reaction enthalpies from bond strengths (gas phase, 298.15 K, bond dissociation enthalpies in kcal/mol, machine-learned potential, ±0.4 kcal/mol)**

CC(=S)OCN + S → NCS + CC(O)=S
Broken: C-O in CC(=S)OCN 63.8, S-H in S 90.9
Formed: C-S in NCS 69.1, O-H in CC(O)=S 84.6
ΔH = 154.7 - 153.7 = 1.0 kcal/mol